Distorted molecules, calculated positions (Å) and forces (meV/Å, ±9). Atoms in the order of the SMILES, hydrogens last

## C=C[C@H](CF)N/C=C/C(F)(F)F

Energy above the relaxed shape: 3937 meV

21
positions, forces
C -0.369 -2.256 -1.122 44 2255 -911
C 0.458 -1.249 -0.891 4004 -392 1627
C 0.280 0.287 -1.146 -3384 -6831 -3702
C 0.811 0.530 -2.518 6829 5045 6167
F 0.872 1.999 -2.529 -748 -1073 -1151
N 0.888 0.921 -0.183 1226 7176 7156
C 0.222 1.041 1.186 1856 -1308 -4153
C -0.640 0.200 1.712 3004 -261 -7829
C -1.044 0.354 2.918 -7248 136 10332
F -0.916 -0.690 3.784 546 43 -879
F -2.540 0.576 3.072 1985 -696 -1252
F -0.642 1.401 3.533 1653 1978 1196
H -1.253 -1.978 -1.610 -1632 62 -443
H -0.100 -3.246 -1.194 630 -2002 593
H 1.551 -1.517 -0.390 -2724 840 -1412
H -0.798 0.333 -1.275 -692 859 453
H 0.312 0.128 -3.220 -3710 -2332 -5162
H 1.930 0.344 -2.552 -1423 -500 -189
H 1.047 1.963 -0.422 -16 -2323 212
H 0.603 1.783 1.789 986 1772 674
H -0.932 -0.582 1.144 -1185 -2451 -1327

## Nc1ccc([C@H]2CC[C@@H]2[SiH3])cc1

Energy above the relaxed shape: 630 meV

27
positions, forces
N 0.995 4.434 0.820 -2540 -3797 1321
C 0.671 3.028 0.657 1968 1849 1268
C -0.401 2.649 -0.085 -410 -2871 220
C -0.731 1.251 -0.144 -838 1728 -935
C 0.011 0.299 0.522 -419 -267 -747
C -0.325 -1.161 0.381 1017 6 630
C -1.724 -1.629 0.689 -1428 -929 -993
C -1.616 -2.706 -0.485 3125 263 3229
C -0.447 -1.822 -0.996 337 -417 -1276
Si 1.078 -2.641 -1.765 -259 781 234
C 1.110 0.750 1.243 680 -1396 513
C 1.467 2.062 1.327 -223 1177 -85
H 1.899 4.603 1.054 2973 519 688
H 0.686 4.952 0.086 -877 1817 -2306
H -1.012 3.345 -0.579 -639 837 -591
H -1.609 1.004 -0.789 826 -66 716
H 0.404 -1.763 0.955 -270 296 63
H -2.483 -0.906 0.378 201 163 163
H -1.960 -1.984 1.676 -28 -105 435
H -2.420 -2.930 -1.074 -2046 -273 -1570
H -1.194 -3.653 -0.064 -425 585 -306
H -0.851 -1.110 -1.703 -110 376 -283
H 0.698 -3.401 -2.971 87 24 -81
H 2.111 -1.592 -2.051 -245 -302 -107
H 1.659 -3.547 -0.777 94 -284 187
H 1.725 -0.010 1.735 -161 329 -59
H 2.331 2.364 1.929 -387 -47 -329

## NCC=S

Energy above the relaxed shape: 1089 meV

9
positions, forces
N 1.200 0.133 0.345 668 3349 4834
C 0.049 0.527 -0.287 -2555 -1564 5331
C -1.072 -0.473 -0.165 -2484 3027 -1529
S -1.122 -1.746 0.710 -10 -2698 1577
H 1.102 0.062 1.414 189 -46 -2595
H 1.659 -0.611 0.002 1547 -3021 -1342
H -0.377 1.446 0.079 138 597 145
H 0.090 0.558 -1.238 1240 963 -6889
H -2.025 -0.110 -0.699 1267 -606 467

## CC(=O)OC/C=C\c1ccco1

Energy above the relaxed shape: 6484 meV

22
positions, forces
C -1.983 -2.157 -3.331 1945 -2356 -1940
C -1.423 -1.018 -2.511 -3829 2299 -3780
O -1.688 0.163 -2.775 817 -1466 573
O -0.789 -1.440 -1.526 1447 -2090 3407
C -0.281 -0.497 -0.586 -6977 2884 -3856
C 0.367 -1.113 0.344 8633 -6312 11735
C 1.054 -0.523 1.563 -2383 -6852 -5540
C 1.081 0.775 1.851 5513 -4044 7741
C 1.679 1.417 2.854 1393 3412 4324
C 1.400 2.871 2.865 -3972 -9255 -9586
C 0.647 2.829 1.541 2298 4537 5333
O 0.643 1.597 1.157 -8299 7883 -11789
H -0.914 -2.898 -3.690 -3481 1926 1298
H -2.809 -2.796 -2.817 1820 1114 -751
H -2.356 -1.750 -4.303 167 -386 988
H 0.238 0.091 -1.182 2873 3366 -2372
H -1.065 0.173 -0.144 23 -597 -708
H 0.615 -2.319 0.324 -975 3341 -324
H 1.601 -1.246 2.160 -213 313 -9
H 2.268 0.990 3.582 970 -1106 1506
H 1.666 3.593 3.413 1919 5222 4067
H 0.176 3.734 1.082 313 -1832 -319

## C=C[C@H](O/C=C\[S@](C)=O)[C@@H]1CO1

Energy above the relaxed shape: 1880 meV

24
positions, forces
C -1.532 1.558 -1.798 3086 -160 3447
C -0.785 2.106 -0.764 -1349 -4439 -3336
C 0.228 1.402 0.049 -6677 -3178 -7
O 0.217 0.046 -0.486 1768 -217 2077
C 1.303 -0.692 0.002 -492 -2207 -2848
C 1.581 -1.939 -0.540 -293 3343 2349
S 0.509 -2.605 -1.656 -254 -1479 -2140
C -0.765 -3.158 -0.577 -64 -956 615
O 1.170 -3.861 -2.142 -248 488 1
C -0.169 1.500 1.500 -3192 -5270 -1729
C 0.203 2.485 2.357 5196 3067 -1544
O 0.888 1.220 2.415 -201 -98 187
H -1.425 0.542 -2.107 201 -382 -33
H -2.280 2.104 -2.211 -1875 1669 -1293
H -0.924 3.049 -0.508 -808 4229 1023
H 1.073 1.817 -0.111 6267 2612 -796
H 2.001 -0.235 0.636 500 809 977
H 2.452 -2.500 -0.271 208 -204 163
H -1.225 -2.356 -0.050 -512 783 93
H -0.350 -3.831 0.166 336 -131 20
H -1.454 -3.740 -1.175 -266 177 -204
H -1.165 0.938 1.779 1933 945 -873
H 0.903 3.266 1.955 -915 -447 540
H -0.280 2.714 3.188 -2346 1045 3310

## c1ccc(C[C@H]2CN2c2cccs2)cc1

Energy above the relaxed shape: 870 meV

28
positions, forces
C -0.571 3.141 -2.019 3 -14 28
C 0.052 3.585 -0.858 8 20 8
C -0.106 2.879 0.331 -34 -18 -37
C -0.887 1.725 0.375 21 4 10
C -1.004 0.920 1.642 -3 12 -4
C -0.058 -0.251 1.618 -26 3 19
C -0.363 -1.542 2.281 99 5 -40
N -0.493 -1.406 0.828 48 244 -384
C 0.472 -2.051 0.043 689 -322 -695
C 1.019 -3.294 0.197 313 -473 -118
C 1.905 -3.630 -0.869 204 -1313 714
C 2.011 -2.642 -1.799 4082 -5879 -1457
S 1.149 -1.448 -1.451 -5514 8024 1906
C -1.507 1.287 -0.795 6 -2 7
C -1.351 1.990 -1.984 4 13 -13
H -0.451 3.689 -2.942 -1 6 -16
H 0.658 4.480 -0.875 -10 -16 -3
H 0.379 3.229 1.233 11 8 20
H -2.020 0.540 1.759 8 3 0
H -0.779 1.546 2.508 -5 -4 -5
H 0.994 -0.004 1.526 1 -6 0
H -1.299 -1.666 2.807 -11 -12 -18
H 0.471 -2.126 2.648 5 3 7
H 0.787 -3.942 1.028 35 -72 -1
H 2.440 -4.565 -0.934 -33 -19 66
H 2.612 -2.627 -2.691 100 -188 3
H -2.104 0.385 -0.771 -1 -7 0
H -1.837 1.638 -2.883 0 -1 3

## CN(C)N1CCN=N1

Energy above the relaxed shape: 2841 meV

18
positions, forces
C -0.775 1.031 -1.912 2988 -2461 491
N -0.064 0.021 -1.084 136 -955 -1116
C -0.775 -1.237 -1.165 2813 -1928 1230
N 0.154 0.392 0.242 1363 1336 -4075
C 1.464 -0.155 0.925 -5858 -3444 -1052
C 0.993 0.177 2.275 -230 -854 840
N -0.566 0.280 2.103 3760 -1535 17196
N -0.957 0.433 1.093 -2436 699 -12961
H -1.591 1.239 -1.392 -4440 870 1331
H -0.844 0.787 -2.948 -296 -550 -377
H -0.180 1.833 -1.785 1987 3103 -147
H -0.200 -1.993 -0.463 -1107 1144 -1540
H -0.777 -1.622 -2.185 58 35 94
H -1.744 -1.181 -0.780 -1822 149 498
H 1.429 -1.303 0.621 859 2298 865
H 2.162 0.441 0.523 2837 1495 -1366
H 1.210 -0.616 3.018 -329 892 -193
H 1.342 1.173 2.564 -282 -294 283

## CC(=O)N[C@H]1C(=O)N[C@@H]1c1ccncc1

Energy above the relaxed shape: 398 meV

26
positions, forces
C 1.054 2.194 -3.235 314 197 465
C 0.735 1.214 -2.121 2065 2478 546
O 0.049 0.257 -2.259 -1424 -1934 -251
N 1.299 1.541 -0.901 -779 -1070 -217
C 1.133 0.615 0.203 -316 1232 79
C 1.489 1.316 1.534 -804 -1032 -104
O 2.472 1.861 1.922 636 639 402
N 0.245 1.050 2.070 1089 -614 -2263
C -0.297 0.478 0.800 440 246 1010
C -0.846 -0.890 0.919 407 -110 1611
C -1.625 -1.401 -0.056 -1591 -1990 -3033
C -2.107 -2.744 -0.012 1609 1089 3246
N -1.896 -3.548 1.079 264 1172 -1305
C -1.133 -3.000 2.038 -494 40 394
C -0.629 -1.698 2.038 808 -16 503
H 1.749 2.992 -2.932 -196 -399 -65
H 0.129 2.663 -3.525 -335 110 -260
H 1.464 1.654 -4.080 -13 -58 -97
H 1.962 2.285 -0.824 186 132 83
H 1.580 -0.348 0.032 328 -334 -84
H -0.213 1.379 2.867 -621 577 1253
H -1.018 1.124 0.350 -333 517 -498
H -1.811 -0.879 -1.012 167 0 790
H -2.672 -3.171 -0.768 -940 -513 -1403
H -0.993 -3.631 2.906 172 31 22
H -0.011 -1.336 2.893 -639 -389 -822